Conformers (calculated, isolated molecules, atoms numbered as in the SMILES, hydrogens last, ±0.1 kcal/mol):

CC(=O)Oc1cccc(/C=C/CN(C)C)c1

conformer	shape	energy above the lowest (kcal/mol)
1	C1-C2-O4-C5 179°; C2-O4-C5-C6 64°; C8-C9-C10-C11 -171°; C10-C11-C12-N13 -126°; C11-C12-N13-C14 68°	0.00
2	C1-C2-O4-C5 -179°; C2-O4-C5-C6 73°; C8-C9-C10-C11 176°; C10-C11-C12-N13 128°; C11-C12-N13-C14 -68°	0.06
3	C1-C2-O4-C5 -179°; C2-O4-C5-C6 -121°; C8-C9-C10-C11 11°; C10-C11-C12-N13 -125°; C11-C12-N13-C14 67°	0.10
4	C1-C2-O4-C5 -179°; C2-O4-C5-C6 -121°; C8-C9-C10-C11 -5°; C10-C11-C12-N13 127°; C11-C12-N13-C14 170°	0.12
5	C1-C2-O4-C5 180°; C2-O4-C5-C6 -103°; C8-C9-C10-C11 -163°; C10-C11-C12-N13 -122°; C11-C12-N13-C14 69°	0.21

C=C[C@]1(P(C)C)CCCSc2cnccc21

conformer	shape	energy above the lowest (kcal/mol)
1	C1-C2-C3-P4 -120°; C2-C3-P4-C5 -175°	0.00
2	C1-C2-C3-P4 -92°; C2-C3-P4-C5 -46°	0.28
3	C1-C2-C3-P4 93°; C2-C3-P4-C5 178°	0.57
4	C1-C2-C3-P4 -143°; C2-C3-P4-C5 64°	0.76
5	C1-C2-C3-P4 -81°; C2-C3-P4-C5 -156°	1.05

COC(=O)C#C[C@H]1CCN[C@@H]2CN[C@](O)([Si](C)(C)C)[C@H]12

conformer	shape	energy above the lowest (kcal/mol)
1	C1-O2-C3-O4 0°; N13-C14-O15-H34 -69°; N13-C14-Si16-C17 63°; C6 on C7 equatorial; C12 on C11 axial; C14 on C20 equatorial	0.00
2	C1-O2-C3-O4 0°; N13-C14-O15-H34 -71°; N13-C14-Si16-C17 -50°; C6 on C7 equatorial; C12 on C11 axial; C14 on C20 equatorial	0.10
3	C1-O2-C3-O4 0°; N13-C14-O15-H34 179°; N13-C14-Si16-C17 174°; C6 on C7 equatorial; C12 on C11 axial; C14 on C20 equatorial	0.18
4	C1-O2-C3-O4 0°; N13-C14-O15-H34 -69°; N13-C14-Si16-C17 -52°; C6 on C7 equatorial; C12 on C11 axial; C14 on C20 equatorial	0.24

C=C(C(=O)O)[C@H]1CO1

conformer	shape	energy above the lowest (kcal/mol)
1	C1-C2-C3-O4 -180°; C2-C3-O5-H11 180°; C1-C2-C6-C7 -70°	0.00
2	C1-C2-C3-O4 -1°; C2-C3-O5-H11 -180°; C1-C2-C6-C7 -71°	0.63
3	C1-C2-C3-O4 -21°; C2-C3-O5-H11 -1°; C1-C2-C6-C7 141°; hydrogen bond O5-H···O8 1.77 Å	1.65
4	C1-C2-C3-O4 169°; C2-C3-O5-H11 179°; C1-C2-C6-C7 30°	2.76
5	C1-C2-C3-O4 -9°; C2-C3-O5-H11 179°; C1-C2-C6-C7 36°	2.83

c1ccc2c(Oc3ccnnc3)onc2c1

conformer	shape	energy above the lowest (kcal/mol)
1	C4-C5-O6-C7 115°; C5-O6-C7-C8 0°	0.00
2	C4-C5-O6-C7 52°; C5-O6-C7-C8 18°	0.30
3	C4-C5-O6-C7 119°; C5-O6-C7-C8 168°	0.62
4	C4-C5-O6-C7 46°; C5-O6-C7-C8 -156°	0.70

O=C[C@H]1CS[C@H]2CCO[C@H](NS(=O)(=O)[C@H]3CCCNC3)C[C@H]2C1

conformer	shape	energy above the lowest (kcal/mol)
1	O1-C2-C3-C4 111°; O9-C10-N11-S12 -65°; C10-N11-S12-O13 -51°; N11-S12-C15-C16 59°	0.00
2	O1-C2-C3-C4 114°; O9-C10-N11-S12 -63°; C10-N11-S12-O13 -178°; N11-S12-C15-C16 54°	0.49
3	O1-C2-C3-C4 -142°; O9-C10-N11-S12 80°; C10-N11-S12-O13 -134°; N11-S12-C15-C16 -61°	0.80
4	O1-C2-C3-C4 115°; O9-C10-N11-S12 76°; C10-N11-S12-O13 3°; N11-S12-C15-C16 61°	1.17
5	O1-C2-C3-C4 -7°; O9-C10-N11-S12 -66°; C10-N11-S12-O13 118°; N11-S12-C15-C16 63°	1.29